Enthalpies of isomers (computed, gas phase, 298.15 K)

C4H6O2 (±0.3 kcal/mol):

isomer,ΔH relative to the lowest isomer listed (kcal/mol)
CC(C=O)C=O,14.0
CO/C=C/C=O,25.8
C#CCOCO,53.6
C#C[C@@H](C)OO,102.4
OCC#CCO,51.8
C=CCC(=O)O,0.0
C=C(C)/C=[O+]/[O-],106.4
[O-]/[O+]=C\C1CC1,116.7
O=CCCC=O,11.8
C=CCOC=O,15.0
C=CC/C=[O+]\[O-],112.1
CC(=O)CC=O,8.1

C8H9BO3 (±0.2 kcal/mol):

isomer,ΔH relative to the lowest isomer listed (kcal/mol)
OB(O)/C=C/Oc1ccccc1,1.6
OB(O)/C=C\Oc1ccccc1,0.0

C7H8ClNO (±0.2 kcal/mol):

isomer,ΔH relative to the lowest isomer listed (kcal/mol)
C=C[C@@H](CCl)O/C=C/C#N,0.0
C=C[C@@H](CCl)O/C=C\C#N,0.6

C10H12F3N5O3S (±0.9 kcal/mol):

isomer,ΔH relative to the lowest isomer listed (kcal/mol)
N[C@@]1(C(F)(F)NO/C=N\O)Cc2c(/C=N\O)[nH]c(F)c2CS1,66.7
N#C[C@@H]1c2nnoc2CCC[C@H]1NCS(=O)(=O)NC(F)(F)F,0.0
NS(=O)(=O)[C@@H]1CCC[C@@]1(C#CNc1cn[nH]n1)OC(F)(F)F,11.5

C18H37NO2S2Si (±0.3 kcal/mol):

isomer,ΔH relative to the lowest isomer listed (kcal/mol)
CCOC[Si](C)(C)[C@@]1(C(C)(C)C)[C@@H](N)CS[C@H]2[C@@H](OC)CCS[C@@H]21,0.0
CCOC[Si](C)(C)[C@@]1(C(C)(C)C)[C@@H](N)CS[C@H]2[C@H](OC)CCS[C@@H]21,4.0
CCOC[Si](C)(C)[C@@]1(C(C)(C)C)[C@@H]2SCC[C@H](OC)[C@@H]2SC[C@@H]1N,6.6
CCOC[Si](C)(C)[C@@]1(C(C)(C)C)[C@@H]2SCC[C@@H](OC)[C@@H]2SC[C@@H]1N,7.2

C13H21N3S2 (±0.3 kcal/mol):

isomer,ΔH relative to the lowest isomer listed (kcal/mol)
C[C@@H]1[C@@H]2CNC[C@@H]2[C@@H](CSc2nccs2)C[C@@H]1N,4.1
C[C@@H]1[C@H]2CNC[C@@H]2[C@@H](CSc2nccs2)C[C@@H]1N,0.0
C[C@@H]1[C@@H]2CNC[C@H]2[C@@H](CSc2nccs2)C[C@H]1N,5.1
C[C@@H]1[C@@H]2CNC[C@H]2[C@H](CSc2nccs2)C[C@H]1N,1.5

C9H17N3 (±0.2 kcal/mol):

isomer,ΔH relative to the lowest isomer listed (kcal/mol)
C#CNC[C@@]1(C)CCC[C@H]1NN,0.0
C#CNC[C@@]1(C)CCC[C@@H]1NN,0.1

C6H7BrO (±0.18 kcal/mol):

isomer,ΔH relative to the lowest isomer listed (kcal/mol)
CC#C/C=C\[C@@H](O)Br,0.0
CC#C/C=C/[C@@H](O)Br,0.7